Reaction enthalpies from bond strengths (computed, isolated molecules, 298.15 K, bond dissociation enthalpies in kJ/mol, machine-learned potential, ±3 kJ/mol)

CCc1cc2cccc(OC(C)=O)c2[nH]1 + [H][H] → CCc1cc2cccc(O)c2[nH]1 + CC=O: ΔH 19.0 kJ/mol
  broken: O-C in CCc1cc2cccc(OC(C)=O)c2[nH]1 289.9, H-H in [H][H] 435.4
  formed: O-H in CCc1cc2cccc(O)c2[nH]1 333.4, C-H in CC=O 372.9

CCc1cccc2cc(C(C)C)[nH]c12 + CCl → CCCc1cccc2cc(C(C)C)[nH]c12 + Cl: ΔH -33.1 kJ/mol
  broken: C-H in CCc1cccc2cc(C(C)C)[nH]c12 421.9, C-Cl in CCl 349.7
  formed: C-C in CCCc1cccc2cc(C(C)C)[nH]c12 373.6, H-Cl in Cl 431.1